**Computed tautomeric equilibria (gas phase, 298.15 K, ±0.016 eV)**

tautomer A	tautomer B	ΔH (A to B) (eV)	ΔG (A to B) (eV)
NCC(=O)C1CCC1	NCC(O)=C1CCC1	0.477	0.502
NCC(=O)C1CCC1	N=CC(O)C1CCC1	0.318	0.368
NCC(=O)C1CCC1	NC=C(O)C1CCC1	0.262	0.306
CC(=O)n1ccnc1	C=C(O)n1ccnc1	0.857	0.863
C#CNC(C)C(=O)O	C#CNC(C)=C(O)O	0.977	0.964
O=CCC(=O)CC1CC1	O=CC=C(O)CC1CC1	-0.192	-0.131
O=CCC(=O)CC1CC1	OC=CC(O)=CC1CC1	0.405	0.459
O=CCC(=O)CC1CC1	O=CCC(O)=CC1CC1	0.347	0.356
O=CCC(=O)CC1CC1	O=C(C=CO)CC1CC1	-0.188	-0.138
CC(=O)c1coc(F)n1	C=C(O)c1coc(F)n1	0.456	0.484
NNc1n[nH]c(F)n1	NNc1nc(F)n[nH]1	-0.099	-0.092
NNc1n[nH]c(F)n1	NN=c1nc(F)[nH][nH]1	0.766	0.775
NNc1n[nH]c(F)n1	NNc1nnc(F)[nH]1	0.350	0.345
NNc1n[nH]c(F)n1	NN=c1[nH]nc(F)[nH]1	0.509	0.496